Geometry, computed (isolated molecules, Å, at the energy minimum):

24
C10H13P
P 1.2360 -1.9744 0.3416
H 0.2564 2.8583 -2.2150
C -0.2494 2.2276 -1.4971
H 1.1470 0.1688 1.5598
H 2.5629 0.0666 0.4950
H -1.4269 3.8155 -0.6562
C -0.0146 0.8705 -1.3813
C -1.6237 0.5863 0.4168
H -2.1612 -0.0155 1.1365
H -0.5817 -1.6455 1.9662
H -0.5392 -1.9721 -1.2865
H -0.6317 -3.2582 1.2199
C -1.8685 1.9599 0.3116
C 0.0781 -1.1806 -0.8581
C 1.9264 -0.4926 1.1799
H 0.5537 -2.9078 2.4759
C -1.1986 2.7595 -0.6177
H 1.8763 -0.2069 -1.8260
H -2.5964 2.4208 0.9650
H 0.5660 -0.5570 -2.9693
C -0.6759 0.0746 -0.4530
C 0.0228 -2.4862 1.6231
C 0.7947 -0.2831 -1.9410
H 2.5477 -0.8286 2.0099
SMILES: CP(C)[C@@H]1Cc2ccccc21

51
C17H31N3
H 0.0108 -0.9964 -0.5994
N 1.9594 0.2918 1.0084
C -2.3212 -2.4402 0.2997
N 3.6060 1.4798 -0.1717
H -1.3286 0.5471 1.6071
H 3.3139 3.0897 -1.5240
H -3.2099 -0.7528 1.2818
H -1.4173 1.1473 -2.5397
H -3.5008 -1.8837 -1.4281
H -0.9346 -0.3368 -4.4759
H -2.0964 -3.7391 -2.1142
C -2.4481 -1.8630 -1.1251
H 0.3333 2.3014 1.1382
H 0.4879 -1.8927 1.5327
C -1.5978 -2.1594 -3.5134
C -1.0614 -0.4322 1.1990
H -1.3918 -3.0139 0.3685
H -3.1293 -3.1470 0.4944
H -0.1393 1.1647 3.3679
H -2.6045 -2.1054 -3.9398
C -1.6618 -2.7364 -2.1061
H 2.9778 3.0557 2.4062
C 2.4033 2.6332 1.5793
C 3.0245 1.2609 1.1484
H -0.6386 -2.8491 -1.7326
C -2.2961 -1.3457 1.3595
H -0.2528 0.7162 -0.4616
H -2.7647 0.2100 -0.6744
N 2.5298 3.5069 0.3992
H 3.8110 0.9379 1.8451
C 0.8682 1.2708 2.9649
H -2.3003 -1.7846 2.3591
H 4.5618 1.7960 -0.0551
H -1.0125 -2.8149 -4.1605
C 2.8069 2.5873 -0.7044
H 0.0293 -0.8192 -3.0911
C 1.2928 -0.0384 2.2634
C 0.1150 -0.9806 2.0136
C -0.9944 -0.7614 -3.4726
H 0.6119 3.3740 2.5025
H 1.8653 2.1743 -1.0628
H 2.3290 -0.5390 0.5645
H 1.5241 1.4566 3.8192
H -2.8317 0.2263 -3.0221
H 3.3377 4.1042 0.5209
C 0.9565 2.4603 2.0184
C -0.7288 -0.2498 -0.2971
C -1.9856 -0.3941 -1.1507
H 1.9810 -0.5718 2.9383
C -1.8354 0.1385 -2.5762
H -0.2535 -1.2834 2.9985
SMILES: C1CC[C@@H]2C[C@H](C[C@@H]3CC[C@@H]4NCN[C@@H]4N3)CC[C@@H]2C1

21
C7H12OS
H -1.1336 -1.2820 2.4755
H -0.1944 -1.1198 -3.9499
C -0.3023 0.9235 -1.8316
H 1.1607 0.7480 2.8200
O -1.0797 0.4539 0.4015
H 0.7259 1.1169 -1.5603
S -0.7734 1.1794 -3.5012
C -0.1658 -0.9191 2.7997
H -2.2579 0.4008 -1.2289
C 0.6407 -1.7214 3.4926
C 0.1464 -0.1504 -4.3039
H -0.5476 1.1821 2.8203
C 0.1845 0.4832 2.4106
C 0.2299 0.6780 0.9085
H 0.3495 -2.7303 3.7456
H 0.5449 1.6939 0.6554
H 1.6138 -1.3858 3.8276
H 0.9236 -0.0297 0.4463
H -0.0436 -0.0656 -5.3717
C -1.2355 0.5857 -0.9310
H 1.2137 -0.0413 -4.1252
SMILES: C=CCCO/C=C/SC

24
C8H12N2OS
C 0.6762 0.5094 0.7849
C -2.1218 0.2567 -0.9580
C 2.1700 1.4647 2.7965
H 2.3633 0.1800 -1.1223
H -0.2288 0.7597 1.3411
H -4.2485 0.0074 -1.1289
C -2.1322 -2.4448 -1.0816
H 1.1049 -0.4218 1.1603
N -3.3123 -1.8225 -1.1370
H 0.0162 -2.3445 -0.9321
C -3.2878 -0.4886 -1.0758
O 3.0804 1.5577 0.3229
S 1.8371 1.8628 1.0800
H -2.1710 1.3375 -0.9221
C 0.3855 0.3738 -0.7126
H 2.6051 0.4685 2.8420
C -0.9106 -1.7910 -0.9638
H 1.3908 -0.3270 -2.3419
H 1.2456 1.5197 3.3690
C -0.8978 -0.4023 -0.8971
H 2.8796 2.2029 3.1609
H 0.2163 1.3840 -1.1131
N 1.5048 -0.3168 -1.3368
H -2.1651 -3.5255 -1.1346
SMILES: C[S@@](=O)C[C@@H](N)c1ccncc1